**Bonds broken and formed, computed (gas phase, 298.15 K, bond dissociation enthalpies in kJ/mol, from a machine-learned potential, ±1.9 kJ/mol)**

O=C(C[SiH3])CCl + CCl -> CCCl + O=C(Cl)C[SiH3]: ΔH -42 kJ/mol
  broken: C-C in O=C(C[SiH3])CCl 332, C-Cl in CCl 350
  formed: C-C in CCCl 373, C-Cl in O=C(Cl)C[SiH3] 351